Isomers, computed (isolated molecules, 298.15 K):

C14H17N3O5 (±4 kJ/mol):

isomer: enthalpy above the lowest of these (kJ/mol)
CNc1nc(OC(=O)[C@H]2CCN(C(=O)OC)C2)ccc1C=O: 0.0
CC(=O)N[C@H]1CCCC[C@@H]1C(=O)Oc1cnncc1C(=O)O: 29.1
O=Cc1c(OC[C@H]2NC[C@@H]3COCC[C@@H]32)ncnc1C(=O)O: 134.0
O=C(Cc1ccc([N+](=O)[O-])cc1)O[C@]12NCC[C@H]1COCN2: 316.8
O=C(c1cccc([N+](=O)[O-])c1)N(O)[C@H]1CC[C@@H]2NCO[C@@H]2C1: 465.4

C5H9Cl2N3O2S (±1 kJ/mol):

C[C@]1(Cl)O[C@](Cl)(N/C=N\O)S[C@H]1N: 0.0
C[C@]1(Cl)O[C@](Cl)(N/C=N\O)S[C@@H]1N: 3.1
C[C@]1(Cl)O[C@](Cl)(N/C=N/O)S[C@H]1N: 12.7
C[C@]1(Cl)O[C@](Cl)(N/C=N/O)S[C@@H]1N: 14.0